Bonds broken and formed (computed, gas phase, 298.15 K, bond dissociation enthalpies in kcal/mol, machine-learned potential, ±0.5 kcal/mol)

CCC1CC=CCC1 + hydrogen sulfide, S → CCC1CCC=CC1S + hydrogen, [H][H]; broken C-H in CCC1CC=CCC1 84.4, S-H in hydrogen sulfide, S 90.9; formed C-S in CCC1CCC=CC1S 59.9, H-H in hydrogen, [H][H] 104.1; ΔH 175.3 - 164.0 = 11.3 kcal/mol

COCNCO + chloromethane, CCl → CNCO + COCCl; broken N-C in COCNCO 87.2, C-Cl in chloromethane, CCl 83.6; formed N-C in CNCO 82.3, C-Cl in COCCl 83.4; ΔH 170.8 - 165.7 = 5.1 kcal/mol

[O-][O+]=CCCl + ammonia, N → NCC=[O+][O-] + hydrogen chloride, Cl; broken C-Cl in [O-][O+]=CCCl 47.2, N-H in ammonia, N 107.2; formed C-N in NCC=[O+][O-] 51.4, Cl-H in hydrogen chloride, Cl 103.0; ΔH 154.4 - 154.4 = 0.0 kcal/mol